Enthalpies of homolysis, calculated (isolated molecules, 298.15 K, some bonds left out, machine-learned potential, ±2 kJ/mol)

C=C(F)COC(=O)n1c(CC)cnc1CN

bond  radicals formed                        enthalpy of homolysis (kJ/mol)
C-F   C=[C]COC(=O)n1c(CC)cnc1CN + [F]        520
C-C   C=[C]F + [CH2]OC(=O)n1c(CC)cnc1CN      433
C-O   C=C(F)C[O] + CCc1cnc(CN)n1[C]=O        412
C-N   C=C(F)CO[C]=O + CCC1=CN=C(CN)[N]1      345
C-C   C=C(F)COC(=O)n1[c]cnc1CN + [CH2]C      459
C-C   [CH2]c1cnc(CN)n1C(=O)OCC(=C)F + [CH3]  315
C-C   C=C(F)COC(=O)n1[c]ncc1CC + [CH2]N      423
C-N   [CH2]c1ncc(CC)n1C(=O)OCC(=C)F + [NH2]  306
C-H   [CH]=C(F)COC(=O)n1c(CC)cnc1CN + [H]    484
C-H   C=C(F)[CH]OC(=O)n1c(CC)cnc1CN + [H]    366
C-H   C=C(F)COC(=O)n1c([CH]C)cnc1CN + [H]    360
C-H   [CH2]Cc1cnc(CN)n1C(=O)OCC(=C)F + [H]   425
C-H   C=C(F)COC(=O)n1c(CC)[c]nc1CN + [H]     492
C-H   C=C(F)COC(=O)n1c(CC)cnc1[CH]N + [H]    325
N-H   C=C(F)COC(=O)n1c(CC)cnc1C[NH] + [H]    425

CC(=O)OC1CCCCC1C(F)(F)F

bond  radicals formed                    enthalpy of homolysis (kJ/mol)
C-C   [CH3] + O=[C]OC1CCCCC1C(F)(F)F     396
C-O   C[C]=O + [O]C1CCCCC1C(F)(F)F       420
C-O   CC([O])=O + FC(F)(F)C1[CH]CCCC1    372
C-C   CC(=O)OC1[CH]CCCC1 + F[C](F)F      415
C-F   CC(=O)OC1CCCCC1[C](F)F + [F]       529
C-H   [CH2]C(=O)OC1CCCCC1C(F)(F)F + [H]  413
C-H   CC(=O)O[C]1CCCCC1C(F)(F)F + [H]    416
C-H   CC(=O)OC1[CH]CCCC1C(F)(F)F + [H]   419
C-H   CC(=O)OC1C[CH]CCC1C(F)(F)F + [H]   416
C-H   CC(=O)OC1CC[CH]CC1C(F)(F)F + [H]   416
C-H   CC(=O)OC1CCC[CH]C1C(F)(F)F + [H]   418
C-H   CC(=O)OC1CCCC[C]1C(F)(F)F + [H]    418

O=P(O)(O)OC1CCCC1

bond  radicals formed             enthalpy of homolysis (kJ/mol)
O-P   O=[P](O)OC1CCCC1 + [OH]     516
O-P   O=[P](O)O + [O]C1CCCC1      473
C-O   [O]P(=O)(O)O + [CH]1CCCC1   389
O-H   [O]P(=O)(O)OC1CCCC1 + [H]   481
C-H   O=P(O)(O)O[C]1CCCC1 + [H]   408
C-H   O=P(O)(O)OC1[CH]CCC1 + [H]  410
C-H   O=P(O)(O)OC1C[CH]CC1 + [H]  404

O=CC1CCCC1[N+](=O)[O-]

bond  radicals formed                  enthalpy of homolysis (kJ/mol)
C-C   [CH]=O + O=[N+]([O-])C1[CH]CCC1  334
C-H   O=[C]C1CCCC1[N+](=O)[O-] + [H]   377
C-H   O=C[C]1CCCC1[N+](=O)[O-] + [H]   370
C-H   O=CC1[CH]CCC1[N+](=O)[O-] + [H]  411
C-H   O=CC1C[CH]CC1[N+](=O)[O-] + [H]  409
C-H   O=CC1CC[CH]C1[N+](=O)[O-] + [H]  407
C-H   O=CC1CCC[C]1[N+](=O)[O-] + [H]   385
C-N   O=CC1[CH]CCC1 + O=[N+][O-]       250